Reaction enthalpies from bond strengths (calculated, gas phase, 298.15 K, bond dissociation enthalpies in kcal/mol, ±0.6 kcal/mol)

COC(=O)c1nccc(Cl)n1 + hydrogen fluoride, F → COC(=O)c1nccc(F)n1 + hydrogen chloride, Cl
Broken: C-Cl in COC(=O)c1nccc(Cl)n1 91.8, F-H in hydrogen fluoride, F 136.3
Formed: C-F in COC(=O)c1nccc(F)n1 125.7, Cl-H in hydrogen chloride, Cl 103.0
ΔH = 228.1 - 228.7 = -0.6 kcal/mol

COC(=O)c1nccc(NC(C)=O)n1 + hydrogen peroxide, OO → CC(=O)Nc1ccnc(O)n1 + COC(=O)O
Broken: C-C in COC(=O)c1nccc(NC(C)=O)n1 98.1, O-O in hydrogen peroxide, OO 50.1
Formed: C-O in CC(=O)Nc1ccnc(O)n1 118.4, C-O in COC(=O)O 111.9
ΔH = 148.2 - 230.3 = -82.1 kcal/mol